**Enthalpies of homolysis (computed, isolated molecules, 298.15 K, ±2 kJ/mol)**

**O=C(O)C1CCN(c2ccccc2)CC1**

bond	radicals formed	enthalpy of homolysis (kJ/mol)
C-H	O=C(O)[C]1CCN(c2ccccc2)CC1 + [H] (hydrogen atom)	381
C-C	O=[C]O + [CH]1CCN(c2ccccc2)CC1	385
C-H	O=C(O)C1C[CH]N(c2ccccc2)CC1 + [H] (hydrogen atom)	390
C-N	O=C(O)C1CC[N]CC1 + [c]1ccccc1 (phenyl radical)	402
C-H	O=C(O)C1[CH]CN(c2ccccc2)CC1 + [H] (hydrogen atom)	424
C-O	O=[C]C1CCN(c2ccccc2)CC1 + [OH] (hydroxyl radical)	457
O-H	[O]C(=O)C1CCN(c2ccccc2)CC1 + [H] (hydrogen atom)	460
C-H	O=C(O)C1CCN(c2[c]cccc2)CC1 + [H] (hydrogen atom)	466
C-H	O=C(O)C1CCN(c2c[c]ccc2)CC1 + [H] (hydrogen atom)	469
C-H	O=C(O)C1CCN(c2cc[c]cc2)CC1 + [H] (hydrogen atom)	475

**C=Cc1cccc(S(=O)(=O)NCC(C)=O)c1**

bond	radicals formed	enthalpy of homolysis (kJ/mol)
N-S	C=Cc1cccc([S](=O)=O)c1 + CC(=O)C[NH]	316
C-C	[CH2]NS(=O)(=O)c1cccc(C=C)c1 + C[C]=O (acetyl radical)	337
C-H	C=Cc1cccc(S(=O)(=O)N[CH]C(C)=O)c1 + [H] (hydrogen atom)	349
C-S	C=Cc1c[c]ccc1 + CC(=O)CN[S](=O)=O	361
C-C	C=Cc1cccc(S(=O)(=O)NC[C]=O)c1 + [CH3] (methyl radical)	365
C-N	C=Cc1cccc(S([NH])(=O)=O)c1 + [CH2]C(C)=O	367
C-H	[CH2]C(=O)CNS(=O)(=O)c1cccc(C=C)c1 + [H] (hydrogen atom)	406
C-H	C=[C]c1cccc(S(=O)(=O)NCC(C)=O)c1 + [H] (hydrogen atom)	434
N-H	C=Cc1cccc(S(=O)(=O)[N]CC(C)=O)c1 + [H] (hydrogen atom)	440
C-H	[CH]=Cc1cccc(S(=O)(=O)NCC(C)=O)c1 + [H] (hydrogen atom)	469
C-H	C=Cc1[c]ccc(S(=O)(=O)NCC(C)=O)c1 + [H] (hydrogen atom)	472
C-H	C=Cc1[c]c(S(=O)(=O)NCC(C)=O)ccc1 + [H] (hydrogen atom)	474
C-H	C=Cc1c[c]cc(S(=O)(=O)NCC(C)=O)c1 + [H] (hydrogen atom)	474
C-H	C=Cc1cc[c]c(S(=O)(=O)NCC(C)=O)c1 + [H] (hydrogen atom)	482
C-C	[CH]=C (vinyl radical) + CC(=O)CNS(=O)(=O)c1c[c]ccc1	489

**CC(C)(C)c1ncccc1C(F)(F)F**

bond	radicals formed	enthalpy of homolysis (kJ/mol)
C-C	[CH3] (methyl radical) + C[C](C)c1ncccc1C(F)(F)F	309
C-C	C[C](C)C (tert-butyl radical) + FC(F)(F)c1[c]nccc1	371
C-C	CC(C)(C)c1[c]cccn1 + F[C](F)F	419
C-H	[CH2]C(C)(C)c1ncccc1C(F)(F)F + [H] (hydrogen atom)	425
C-H	CC(C)(C)c1n[c]ccc1C(F)(F)F + [H] (hydrogen atom)	445
C-H	CC(C)(C)c1ncc[c]c1C(F)(F)F + [H] (hydrogen atom)	470
C-H	CC(C)(C)c1nc[c]cc1C(F)(F)F + [H] (hydrogen atom)	477
C-F	CC(C)(C)c1ncccc1[C](F)F + [F] (fluorine atom)	497

**C=COC(C=CSC)C(C)(C)C**

bond	radicals formed	enthalpy of homolysis (kJ/mol)
C-O	C=C[O] + CSC=C[CH]C(C)(C)C	214
C-S	C=COC(C=C[S])C(C)(C)C + [CH3] (methyl radical)	285
C-C	C=CO[CH]C=CSC + C[C](C)C (tert-butyl radical)	294
C-H	C=CO[C](C=CSC)C(C)(C)C + [H] (hydrogen atom)	349
C-S	[CH]=CC(OC=C)C(C)(C)C + C[S]	367
C-C	C=COC(C=CSC)[C](C)C + [CH3] (methyl radical)	373
C-H	[CH2]SC=CC(OC=C)C(C)(C)C + [H] (hydrogen atom)	395
C-C	C=CO[CH]C(C)(C)C + [CH]=CSC	420
C-O	[CH]=C (vinyl radical) + CSC=CC([O])C(C)(C)C	428
C-H	[CH2]C(C)(C)C(C=CSC)OC=C + [H] (hydrogen atom)	429
C-H	C=COC(C=[C]SC)C(C)(C)C + [H] (hydrogen atom)	432
C-H	C=COC([C]=CSC)C(C)(C)C + [H] (hydrogen atom)	457
C-H	C=[C]OC(C=CSC)C(C)(C)C + [H] (hydrogen atom)	458
C-H	[CH]=COC(C=CSC)C(C)(C)C + [H] (hydrogen atom)	475

**CC(=O)Nc1ccc(C(F)(F)F)cn1**

bond	radicals formed	enthalpy of homolysis (kJ/mol)
C-N	C[C]=O (acetyl radical) + [NH]c1ccc(C(F)(F)F)cn1	371
C-C	[CH3] (methyl radical) + O=[C]Nc1ccc(C(F)(F)F)cn1	374
C-H	[CH2]C(=O)Nc1ccc(C(F)(F)F)cn1 + [H] (hydrogen atom)	410
N-H	CC(=O)[N]c1ccc(C(F)(F)F)cn1 + [H] (hydrogen atom)	446
C-H	CC(=O)Nc1ccc(C(F)(F)F)[c]n1 + [H] (hydrogen atom)	455
C-C	CC(=O)Nc1cc[c]cn1 + F[C](F)F	466
C-N	CC([NH])=O + FC(F)(F)c1cc[c]nc1	468
C-H	CC(=O)Nc1c[c]c(C(F)(F)F)cn1 + [H] (hydrogen atom)	476
C-H	CC(=O)Nc1[c]cc(C(F)(F)F)cn1 + [H] (hydrogen atom)	480
C-F	CC(=O)Nc1ccc([C](F)F)cn1 + [F] (fluorine atom)	501

**CC(=O)Nc1cccc(C(=O)O)c1**

bond	radicals formed	enthalpy of homolysis (kJ/mol)
C-N	C[C]=O (acetyl radical) + [NH]c1cccc(C(=O)O)c1	352
C-C	[CH3] (methyl radical) + O=[C]Nc1cccc(C(=O)O)c1	369
N-H	CC(=O)[N]c1cccc(C(=O)O)c1 + [H] (hydrogen atom)	409
C-H	[CH2]C(=O)Nc1cccc(C(=O)O)c1 + [H] (hydrogen atom)	410
C-C	CC(=O)Nc1c[c]ccc1 + O=[C]O	448
O-H	CC(=O)Nc1cccc(C([O])=O)c1 + [H] (hydrogen atom)	459
C-O	CC(=O)Nc1cccc([C]=O)c1 + [OH] (hydroxyl radical)	459
C-N	CC([NH])=O + O=C(O)c1c[c]ccc1	461
C-H	CC(=O)Nc1c[c]cc(C(=O)O)c1 + [H] (hydrogen atom)	473
C-H	CC(=O)Nc1[c]ccc(C(=O)O)c1 + [H] (hydrogen atom)	474
C-H	CC(=O)Nc1[c]c(C(=O)O)ccc1 + [H] (hydrogen atom)	479
C-H	CC(=O)Nc1cc[c]c(C(=O)O)c1 + [H] (hydrogen atom)	480